**Computed isomers (gas phase, 298.15 K)**

C12H17Cl (±2 kJ/mol):

| isomer | relative enthalpy (kJ/mol) |
| --- | --- |
| CC(C)(C)c1cccc(CCCl)c1 | 0.0 |
| CC[C@@H](Cl)CCCc1ccccc1 | 2.9 |
| ClCCCCCCc1ccccc1 | 19.1 |

C9H15O2P (±0.9 kJ/mol):

| isomer | relative enthalpy (kJ/mol) |
| --- | --- |
| C=CO[C@@H](/C=C\P(C)C)[C@H]1CO1 | 0.0 |
| C=CO[C@@H](/C=C/P(C)C)[C@H]1CO1 | 2.9 |
| C=CO[C@@H](/C=C\P(C)C)[C@@H]1CO1 | 3.6 |
| C=CO[C@@H](/C=C/P(C)C)[C@@H]1CO1 | 3.7 |

C5H7NO5 (±2 kJ/mol):

| isomer | relative enthalpy (kJ/mol) |
| --- | --- |
| COC(=O)C/C(=N\O)C(=O)O | 0.0 |
| O=C(O)C/C=C(\O)C[N+](=O)[O-] | 152.5 |
| CC(=O)O[C@@H](C=O)C[N+](=O)[O-] | 174.8 |
| COC(=O)C/C(O)=C/[N+](=O)[O-] | 178.8 |
| CC(=O)CC(=O)[C@@H](O)[N+](=O)[O-] | 188.7 |
| CC(=O)O/C=C(\O)C[N+](=O)[O-] | 199.0 |
| O=CCC(=O)C[C@@H](O)[N+](=O)[O-] | 206.5 |
| CO[C@@H]1COC(=O)[C@H]1[N+](=O)[O-] | 222.2 |
| O=C[C@@H](O)CC(=O)C[N+](=O)[O-] | 227.5 |
| C=C[C@@H](OC(=O)CO)[N+](=O)[O-] | 232.7 |
| O=C(/C=C/[C@@H](O)[N+](=O)[O-])CO | 250.3 |
| O=C(C[N+](=O)[O-])[C@@H](O)[C@@H]1CO1 | 324.9 |

C14H10F3N3O4 (±1.4 kJ/mol):

| isomer | relative enthalpy (kJ/mol) |
| --- | --- |
| NC(=O)O/N=C/C(=O)c1c(N)c(OC(F)(F)F)cc2ccccc12 | 0.0 |
| NC(=O)O/N=C\C(=O)c1c(N)c(OC(F)(F)F)cc2ccccc12 | 6.4 |